**Electron affinities of radicals (calculated, gas phase, 298.15 K, ±0.5 kcal/mol)**

radical,anion,electron affinity (kcal/mol)
[C]#CCC#CCN(C)C,[C-]#CCC#CCN(C)C,71.7